Computed reaction energies (isolated molecules, 298.15 K, ±2 to 4 kJ/mol)

| reaction | reaction enthalpy (kJ/mol) | ΔG (kJ/mol) |
| --- | --- | --- |
| C#CCC(=O)NCCO -> C#CCC(=O)NCC=O + hydrogen ([H][H]) | 77.7 | 38.3 |
| C#CCC(=O)NCCO + hydrogen ([H][H]) -> C=CCC(=O)NCCO | -163.6 | -127.3 |
| C#CCC(=O)NCCO + water (O) -> carboxymethylacetylene (C#CCC(=O)O) + ethanolamine (NCCO) | 39.3 | 31.7 |
| C#CCC(=O)NCCO + chlorine (ClCl) -> C#CCC(=O)NCC(O)Cl + hydrogen chloride (Cl) | -147.7 | -143.1 |
| CC#Cc1ncn[nH]1 + hydrogen ([H][H]) -> CC=Cc1ncn[nH]1 | -177.5 | -137.1 |
| CC#Cc1ncn[nH]1 + methane (C) -> C#Cc1ncn[nH]1 + ethane (CC) | 35.6 | 36.7 |
| CC#Cc1ncn[nH]1 + chlorine (ClCl) -> CC#Cc1nc(Cl)n[nH]1 + hydrogen chloride (Cl) | -111.2 | -109.2 |
| CC#Cc1ncn[nH]1 + methane (C) -> propyne (C#CC) + Cc1ncn[nH]1 | 16.0 | 12.4 |
| CC(=O)C=CCOO + hydrogen chloride (Cl) -> CC(=O)C(Cl)CCOO | -67.3 | -16.0 |
| CC(=O)C=CCOO + chlorine (ClCl) -> CC(=O)C=CC(Cl)OO + hydrogen chloride (Cl) | -131.5 | -127.4 |
| CC(=O)C=CCOO + methylamine (CN) -> CN=C(C)C=CCOO + water (O) | -4.7 | -1.2 |
| CC(=O)C=CCOO + hydrogen ([H][H]) -> CC(O)C=CCOO | -51.8 | -14.1 |
| C#CC1CCC(C)(F)CC1CN + hydrogen ([H][H]) -> C=CC1CCC(C)(F)CC1CN | -166.4 | -129.2 |
| C#CC1CCC(C)(F)CC1CN + chlorine (ClCl) -> C#CC1CCC(F)(CCl)CC1CN + hydrogen chloride (Cl) | -107.4 | -105.3 |
| C#CC1CCC(C)(F)CC1CN + chlorine (ClCl) -> C#CC1CCC(C)(F)CC1(Cl)CN + hydrogen chloride (Cl) | -129.2 | -123.4 |
| C#CC1CCC(C)(F)CC1CN + methane (C) -> C#CC1CCC(C)(F)CC1C + methylamine (CN) | 19.2 | 11.3 |
| CCc1nccc(S)n1 + nitric acid (O[N+](=O)[O-]) -> CCc1nc(S)cc([N+](=O)[O-])n1 + water (O) | -112.5 | -106.7 |
| CCc1nccc(S)n1 + chlorine (ClCl) -> CCc1ncc(Cl)c(S)n1 + hydrogen chloride (Cl) | -115.7 | -113.0 |
| CCc1nccc(S)n1 + chlorine (ClCl) -> CCc1nc(S)cc(Cl)n1 + hydrogen chloride (Cl) | -128.8 | -126.6 |
| CCc1nccc(S)n1 + chlorine (ClCl) -> Sc1ccnc(CCCl)n1 + hydrogen chloride (Cl) | -119.3 | -115.8 |
| COc1cccc(CCC(=O)O)c1 + chlorine (ClCl) -> COc1ccc(Cl)c(CCC(=O)O)c1 + hydrogen chloride (Cl) | -125.9 | -123.1 |
| COc1cccc(CCC(=O)O)c1 + chlorine (ClCl) -> O=C(O)CCc1cccc(OCCl)c1 + hydrogen chloride (Cl) | -125.1 | -121.8 |
| COc1cccc(CCC(=O)O)c1 + methane (C) -> propionic acid (CCC(=O)O) + COc1cccc(C)c1 | 13.0 | -2.3 |
| COc1cccc(CCC(=O)O)c1 + methylamine (CN) -> CNC(=O)CCc1cccc(OC)c1 + water (O) | -31.2 | -28.1 |
| Nc1ccc(C(NC2CC2)C(=O)O)cc1 + hydrogen ([H][H]) -> CCCNC(C(=O)O)c1ccc(N)cc1 | -146.9 | -111.8 |
| Nc1ccc(C(NC2CC2)C(=O)O)cc1 + chlorine (ClCl) -> Nc1ccc(C(NC2CC2)C(=O)O)cc1Cl + hydrogen chloride (Cl) | -127.1 | -123.8 |
| Nc1ccc(C(NC2CC2)C(=O)O)cc1 + chlorine (ClCl) -> Nc1ccc(C(NC2CC2)C(=O)O)c(Cl)c1 + hydrogen chloride (Cl) | -121.7 | -118.1 |
| Nc1ccc(C(NC2CC2)C(=O)O)cc1 + nitric acid (O[N+](=O)[O-]) -> Nc1ccc(C(NC2CC2)C(=O)O)c([N+](=O)[O-])c1 + water (O) | -118.6 | -108.4 |
| CCc1ccc2nc(OC(C)=O)[nH]c2c1 + nitric acid (O[N+](=O)[O-]) -> CCc1cc2[nH]c(OC(C)=O)nc2cc1[N+](=O)[O-] + water (O) | -119.5 | -111.2 |
| CCc1ccc2nc(OC(C)=O)[nH]c2c1 + water (O) -> acetic acid (CC(=O)O) + CCc1ccc2nc(O)[nH]c2c1 | -21.2 | -27.9 |
| CCc1ccc2nc(OC(C)=O)[nH]c2c1 + chlorine (ClCl) -> CC(=O)Oc1nc2ccc(C(C)Cl)cc2[nH]1 + hydrogen chloride (Cl) | -127.2 | -123.4 |
| CCc1ccc2nc(OC(C)=O)[nH]c2c1 + chlorine (ClCl) -> CC(=O)Oc1nc2ccc(CCCl)cc2[nH]1 + hydrogen chloride (Cl) | -121.8 | -119.3 |
| CC(=O)OCNc1cccc([N+](=O)[O-])c1 + chlorine (ClCl) -> CC(=O)OCNc1ccc(Cl)c([N+](=O)[O-])c1 + hydrogen chloride (Cl) | -90.3 | -88.1 |
| CC(=O)OCNc1cccc([N+](=O)[O-])c1 + chlorine (ClCl) -> CC(=O)OCNc1cc(Cl)cc([N+](=O)[O-])c1 + hydrogen chloride (Cl) | -117.7 | -115.0 |
| CC(=O)OCNc1cccc([N+](=O)[O-])c1 + methane (C) -> ethane (CC) + O=COCNc1cccc([N+](=O)[O-])c1 | 44.1 | 42.3 |
| CC(=O)OCNc1cccc([N+](=O)[O-])c1 + 3 hydrogen ([H][H]) -> CC(=O)OCNc1cccc(N)c1 + 2 water (O) | -455.8 | -443.1 |
| C=CN1CCN(C(C)C)CC1 + hydrogen chloride (Cl) -> CC(C)N1CCN(CCCl)CC1 | -38.7 | 4.5 |
| C=CN1CCN(C(C)C)CC1 + bromine (BrBr) -> CC(C)N1CCN(C(Br)CBr)CC1 | -127.9 | -80.0 |
| C=CN1CCN(C(C)C)CC1 + methane (C) -> C=CN1CCN(CC)CC1 + ethane (CC) | 14.6 | 9.8 |
| C=CN1CCN(C(C)C)CC1 + hydrogen bromide (Br) -> CC(C)N1CCN(C(C)Br)CC1 | -85.5 | -40.2 |
| C=CC(C)=NC + chlorine (ClCl) -> C=CC(CCl)=NC + hydrogen chloride (Cl) | -107.0 | -103.2 |
| C=CC(C)=NC + hydrogen chloride (Cl) -> CN=C(C)C(C)Cl | -63.2 | -18.5 |
| C=CC(C)=NC + water (O) -> CN=C(C)C(C)O | -56.2 | -8.5 |
| C=CC(C)=NC + water (O) -> CN=C(C)CCO | -43.2 | 4.7 |
| N#Cc1ccc(C=NOC(=O)CCO)cc1 -> C=CC(=O)ON=Cc1ccc(C#N)cc1 + water (O) | 44.0 | -4.4 |
| N#Cc1ccc(C=NOC(=O)CCO)cc1 + chlorine (ClCl) -> N#Cc1ccc(C=NOC(=O)CCO)cc1Cl + hydrogen chloride (Cl) | -112.3 | -109.4 |
| N#Cc1ccc(C=NOC(=O)CCO)cc1 + chlorine (ClCl) -> N#Cc1ccc(C=NOC(=O)CC(O)Cl)cc1 + hydrogen chloride (Cl) | -138.6 | -133.2 |
| N#Cc1ccc(C=NOC(=O)CCO)cc1 + nitric acid (O[N+](=O)[O-]) -> N#Cc1ccc(C=NOC(=O)CCO)cc1[N+](=O)[O-] + water (O) | -92.1 | -84.9 |